Calculated positions (Å) and forces (eV/Å, ±0.009), a distorted molecule. Atoms in the order of the SMILES, hydrogens last

O=C(O)[C@@H](NC1CCC1)[N+](=O)[O-]:

Energy above the relaxed shape: 2.229 eV

Positions:
O1 1.052 2.640 -1.794
C2 0.513 2.684 -0.852
O3 0.200 3.971 -0.309
C4 -0.263 1.557 -0.093
N5 -0.113 0.422 -0.867
C6 -0.606 -0.834 -0.137
C7 0.207 -1.515 0.915
C8 -0.316 -2.937 0.382
C9 -0.645 -2.120 -0.980
N10 0.559 1.462 1.239
O11 1.812 1.263 1.203
O12 -0.076 1.646 2.338
H13 0.709 4.533 -0.774
H14 -1.171 1.811 0.169
H15 0.767 0.245 -1.328
H16 -1.588 -0.656 0.304
H17 1.273 -1.495 0.727
H18 0.200 -1.338 1.973
H19 0.329 -3.797 0.235
H20 -1.302 -3.202 0.805
H21 -1.556 -2.329 -1.477
H22 0.056 -2.129 -1.720

Forces:
O1 6.821 -1.958 -10.671
C2 -7.910 3.470 10.345
O3 -2.518 -4.756 3.032
C4 7.354 -0.383 -1.737
N5 -1.990 -2.763 1.231
C6 -0.143 1.083 -1.448
C7 1.631 -2.533 0.351
C8 -1.000 1.977 -1.515
C9 -1.334 0.018 3.014
N10 0.952 0.567 3.534
O11 -3.005 0.292 -0.524
O12 1.326 -0.587 -3.006
H13 2.664 3.160 -2.519
H14 -4.572 1.118 1.397
H15 0.182 0.494 0.281
H16 -0.149 0.445 -0.388
H17 0.353 0.170 -0.630
H18 -0.889 0.475 0.526
H19 0.145 0.164 0.470
H20 0.704 -0.059 0.066
H21 -1.121 -0.245 -0.209
H22 2.497 -0.151 -1.597

Bond to hydrogen, length, relaxed length, force on H away from its neighbour:
O3–H13 0.889 0.967 4.838
C4–H14 0.979 1.087 4.906
N5–H15 1.009 1.012 -0.056
C6–H16 1.091 1.092 0.050
C7–H17 1.083 1.091 0.460
C7–H18 1.073 1.087 0.603
C8–H19 1.085 1.086 -0.107
C8–H20 1.105 1.088 -0.589
C9–H21 1.059 1.087 1.111
C9–H22 1.019 1.092 2.878